Proton affinities, computed (gas phase, 298.15 K, ±1.8 kJ/mol):

O=CC(F)CC(F)(F)F:

| ion formed | atom | proton affinity (kJ/mol) |
| --- | --- | --- |
| [OH+]=CC(F)CC(F)(F)F | O | 744 |

OCC(F)Br:

| ion formed | atom | proton affinity (kJ/mol) |
| --- | --- | --- |
| [OH2+]CC(F)Br | O | 745 |

OCCC(F)CCl:

| ion formed | atom | proton affinity (kJ/mol) |
| --- | --- | --- |
| [OH2+]CCC(F)CCl | O | 804 |